Enthalpies of homolysis of CN(C)c1cnc(CN)cn1 (computed, isolated molecules, 298.15 K, ±0.5 kcal/mol)

{"bond": "C-H", "radicals_formed": "CN(C)c1cnc(CN)[c]n1 + [H]", "enthalpy_of_homolysis_kcal_per_mol": 106.6}
{"bond": "C-H", "radicals_formed": "CN(C)c1[c]nc(CN)cn1 + [H]", "enthalpy_of_homolysis_kcal_per_mol": 103.6}
{"bond": "N-H", "radicals_formed": "CN(C)c1cnc(C[NH])cn1 + [H]", "enthalpy_of_homolysis_kcal_per_mol": 100.1}
{"bond": "C-N", "radicals_formed": "C[N]C + NCc1cn[c]cn1", "enthalpy_of_homolysis_kcal_per_mol": 96.3}
{"bond": "C-C", "radicals_formed": "CN(C)c1cn[c]cn1 + [CH2]N", "enthalpy_of_homolysis_kcal_per_mol": 93.8}
{"bond": "C-H", "radicals_formed": "[CH2]N(C)c1cnc(CN)cn1 + [H]", "enthalpy_of_homolysis_kcal_per_mol": 90.7}
{"bond": "C-H", "radicals_formed": "CN(C)c1cnc([CH]N)cn1 + [H]", "enthalpy_of_homolysis_kcal_per_mol": 77.4}
{"bond": "C-N", "radicals_formed": "[CH3] + C[N]c1cnc(CN)cn1", "enthalpy_of_homolysis_kcal_per_mol": 73.4}
{"bond": "C-N", "radicals_formed": "[CH2]c1cnc(N(C)C)cn1 + [NH2]", "enthalpy_of_homolysis_kcal_per_mol": 73.3}